Electron affinities of radicals, computed (gas phase, 298.15 K, machine-learned potential, ±3 kJ/mol):

| radical | anion | electron affinity (kJ/mol) |
| --- | --- | --- |
| CC(=O)ON1CC[C](S(C)(=O)=O)CC1=O | CC(=O)ON1CC[C-](S(C)(=O)=O)CC1=O | 218 |
| [CH2]C(=O)ON1CCC(S)CC1=O | [CH2-]C(=O)ON1CCC(S)CC1=O | 219 |
| CC(=O)ON1CCC(S)[CH]C1=O | CC(=O)ON1CCC(S)[CH-]C1=O | 226 |
| [CH2]C(=O)ON1CCC(S(C)(=O)=O)CC1=O | [CH2-]C(=O)ON1CCC(S(C)(=O)=O)CC1=O | 234 |
| [CH2]S(=O)(=O)C1CCN(OC(C)=O)C(=O)C1 | [CH2-]S(=O)(=O)C1CCN(OC(C)=O)C(=O)C1 | 252 |
| CC(=O)ON1CCC([S])CC1=O | CC(=O)ON1CCC([S-])CC1=O | 253 |
| CC(=O)ON1CCC(S(C)(=O)=O)[CH]C1=O | CC(=O)ON1CCC(S(C)(=O)=O)[CH-]C1=O | 257 |